## Proton affinities (computed, isolated molecules, 298.15 K, from a machine-learned potential, ±0.5 kcal/mol)

### N#CCC(CF)N=O

ion formed: atom; proton affinity (kcal/mol)
[NH+]#CCC(CF)N=O: N; 191.8

### C=CC#Cc1nccs1

C=CC#Cc1[nH+]ccs1: N; 221.8

### NC(S)C(=O)OCC=O

[NH3+]C(S)C(=O)OCC=O: N; 216.1
NC(S)C(=[OH+])OCC=O: O; 203.6

### CS(=O)(=O)C1C=COC1

CS(=O)(=[OH+])C1C=COC1: O; 194.1
CS(=O)(=O)C1C=C[OH+]C1: O; 186.1